Tautomeric equilibria, computed (isolated molecules, 298.15 K, ±1.9 kJ/mol):

tautomer A,tautomer B,ΔH (A to B) (kJ/mol),ΔG (A to B) (kJ/mol),B at equilibrium (%)
NC(O)=CON=O,NC(=O)CON=O,-102.2,-101.8,>99
N=C(O)CON=O,NC(=O)CON=O,-50.0,-51.5,>99
CC1CC(=O)N(C(=N)O)C1,CC1CC(=O)N(C(N)=O)C1,-59.7,-62.4,>99
CC1C=C(O)N(C(N)=O)C1,CC1CC(=O)N(C(N)=O)C1,-101.8,-101.1,>99
CC1C=C(O)N(C(=N)O)C1,CC1CC(=O)N(C(N)=O)C1,-170.4,-170.0,>99
C[Si](C)(C)C1CCC=CC1C=C(O)O,C[Si](C)(C)C1CCC=CC1CC(=O)O,-99.4,-99.3,>99